Bond dissociation enthalpy by substituent (calculated, isolated molecules, 298.15 K, ±2 kJ/mol)

| substituent | molecule | product | bond dissociation enthalpy (kJ/mol) |
| --- | --- | --- | --- |
| hydroxy | CSc1ccc(O)[nH]1 | CSC1=CC=C(O)[N]1 + [H] | 302.8 |
| chloro | CSc1ccc(Cl)[nH]1 | CSC1=CC=C(Cl)[N]1 + [H] | 337.3 |
| mercapto | CSc1ccc(S)[nH]1 | CSC1=CC=C(S)[N]1 + [H] | 335.8 |
| methylthio | CSc1ccc(SC)[nH]1 | CSC1=CC=C(SC)[N]1 + [H] | 345.5 |
| acetyl | CSc1ccc(C(C)=O)[nH]1 | CSC1=CC=C(C(C)=O)[N]1 + [H] | 373.7 |
| carbamoyl | CSc1ccc(C(N)=O)[nH]1 | CSC1=CC=C(C(N)=O)[N]1 + [H] | 361.6 |
| cyano | CSc1ccc(C#N)[nH]1 | CSC1=CC=C(C#N)[N]1 + [H] | 361.9 |
| tert-butyl | CSc1ccc(C(C)(C)C)[nH]1 | CSC1=CC=C(C(C)(C)C)[N]1 + [H] | 355.0 |

| substituent | molecule | product | bond dissociation enthalpy (kJ/mol) |
| --- | --- | --- | --- |
| tert-butyl | C=CCCC(=N)C(C)(C)C | C=CCCC(=[N])C(C)(C)C + [H] | 373.6 |
| chloromethyl | C=CCCC(=N)CCl | C=CCCC(=[N])CCl + [H] | 380.6 |
| benzyl | C=CCCC(=N)Cc1ccccc1 | C=CCCC(=[N])Cc1ccccc1 + [H] | 379.3 |
| hydroxy | C=CCCC(=N)O | C=CCCC(=[N])O + [H] | 412.9 |
| H | C=CCCC=N | C=CCCC=[N] + [H] | 376.6 |
| nitro | C=CCCC(=N)[N+](=O)[O-] | C=CCCC(=[N])[N+](=O)[O-] + [H] | 416.4 |
| isopropyl | C=CCCC(=N)C(C)C | C=CCCC(=[N])C(C)C + [H] | 376.2 |

| substituent | molecule | product | bond dissociation enthalpy (kJ/mol) |
| --- | --- | --- | --- |
| amino | CCCOC(=O)C(N)N | CCCOC(=O)C([NH])N + [H] | 424.5 |
| nitro | CCCOC(=O)C(N)[N+](=O)[O-] | CCCOC(=O)C([NH])[N+](=O)[O-] + [H] | 443.3 |
| acetyl | CCCOC(=O)C(N)C(C)=O | CCCOC(=O)C([NH])C(C)=O + [H] | 431.6 |
| methylthio | CCCOC(=O)C(N)SC | CCCOC(=O)C([NH])SC + [H] | 426.4 |
| benzyl | CCCOC(=O)C(N)Cc1ccccc1 | CCCOC(=O)C([NH])Cc1ccccc1 + [H] | 425.6 |
| methyl | CCCOC(=O)C(C)N | CCCOC(=O)C(C)[NH] + [H] | 423.5 |
| ethynyl | C#CC(N)C(=O)OCCC | C#CC([NH])C(=O)OCCC + [H] | 430.0 |
| bromo | CCCOC(=O)C(N)Br | CCCOC(=O)C([NH])Br + [H] | 440.0 |